Calculated reaction enthalpies from bond strengths (isolated molecules, 298.15 K, bond dissociation enthalpies in kJ/mol, machine-learned potential, ±2 kJ/mol):

CC(C)(C)COC(=O)C[N+](=O)[O-] + N -> CN + CC(C)COC(=O)C[N+](=O)[O-]: ΔH 59 kJ/mol
  broken: C-C in CC(C)(C)COC(=O)C[N+](=O)[O-] 368, N-H in N 449
  formed: C-N in CN 352, C-H in CC(C)COC(=O)C[N+](=O)[O-] 406

CN(C)c1c[nH]c(C#N)n1 + Cl -> CN(C)c1c[nH]c(Cl)n1 + C#N: ΔH 55 kJ/mol
  broken: C-C in CN(C)c1c[nH]c(C#N)n1 567, Cl-H in Cl 431
  formed: C-Cl in CN(C)c1c[nH]c(Cl)n1 415, C-H in C#N 528